Bond strengths of COCOC(=O)NCN, computed (gas phase, 298.15 K, ±0.5 kcal/mol)

bond	radicals formed	bond dissociation enthalpy (kcal/mol)
C-O	methyl radical ([CH3]) + NCNC(=O)OC[O]	82.5
C-O	methoxy radical (C[O]) + [CH2]OC(=O)NCN	89.1
C-O	[CH2]OC + NCNC([O])=O	90.5
C-O	COC[O] + NCN[C]=O	96.6
C-N	COCO[C]=O + [NH]CN	101.3
C-N	COCOC([NH])=O + [CH2]N	93.4
C-N	[CH2]NC(=O)OCOC + amino radical ([NH2])	83.2
C-H	[CH2]OCOC(=O)NCN + hydrogen atom ([H])	97.6
C-H	CO[CH]OC(=O)NCN + hydrogen atom ([H])	98.6
N-H	COCOC(=O)[N]CN + hydrogen atom ([H])	109.0
C-H	COCOC(=O)N[CH]N + hydrogen atom ([H])	95.2
N-H	COCOC(=O)NC[NH] + hydrogen atom ([H])	102.7